Isomers, calculated (isolated molecules, 298.15 K):

C15H29BN2O3 (±1.3 kJ/mol):

isomer: ΔH relative to the lowest isomer listed (kJ/mol)
C[C@@H]1CC[C@H]2CCN([C@@H](O)B(O)O)C[C@@]2(CC2CCC2)N1: 17
C[C@@H]1CC[C@@H]2CCN([C@@H](O)B(O)O)C[C@]2(CC2CCC2)N1: 0
C[C@@H]1CC[C@H]2CCN([C@H](O)B(O)O)C[C@@]2(CC2CCC2)N1: 29
C[C@@H]1CC[C@@H]2CCN([C@H](O)B(O)O)C[C@]2(CC2CCC2)N1: 5

C15H27N5OS (±1.3 kJ/mol):

CCO[C@@H]1CN[C@@H]2[C@@H]1CCCN[C@H]2[C@@H](Nc1ncc[nH]1)SC: 15
CCO[C@@H]1CN[C@@H]2[C@@H]1CCCN[C@@H]2[C@H](Nc1ncc[nH]1)SC: 0
CCO[C@@H]1CN[C@@H]2[C@H]1CCCN[C@H]2[C@@H](Nc1ncc[nH]1)SC: 0
CCO[C@@H]1CN[C@H]2[C@@H]1CCCN[C@@H]2[C@H](Nc1ncc[nH]1)SC: 12

C11H13N3 (±1 kJ/mol):

CN(/C=C\N)Cc1ccc(C#N)cc1: 0
CN(/C=C/N)Cc1ccc(C#N)cc1: 10

C5H8F3NO2 (±0.9 kJ/mol):

N[C@@H](COC(F)(F)F)[C@H]1CO1: 0
N[C@@H](COC(F)(F)F)[C@@H]1CO1: 1

C8H14N2Si (±0.9 kJ/mol):

C[Si](C)(C)/N=C/C=C/CC#N: 0
C[Si](C)(C)/N=C/C=C\CC#N: 3
C[Si](C)(C)/N=C\C=C\CC#N: 6
C[Si](C)(C)/N=C\C=C/CC#N: 21

C17H18N2S (±4 kJ/mol):

C(=N\c1cncc2ccccc12)/[C@@H]1CS[C@@H]2CC[C@@H]2C1: 0
C(=N\C1CCSCC1)/c1cc2ccncc2c2c1CC2: 11
C=CCN(C)c1sc(/N=C/c2ccccc2)c2c1CC2: 196
C(#C[C@@H]1C[C@H]2CCC[C@@H]2CS1)c1cc2cccnc2[nH]1: 15
C=CCc1ccccc1CSc1cc2c(nn1)CCC2: 42